Conformers (calculated, isolated molecules, atoms numbered as in the SMILES, hydrogens last, ±0.1 kcal/mol)

CN(C)C[C@H](N=O)[C@H]1CO1

| conformer | shape | relative energy (kcal/mol) |
| --- | --- | --- |
| 1 | C1-N2-C4-C5 168°; N2-C4-C5-N6 -61°; C4-C5-N6-O7 121°; C4-C5-C8-C9 -148° | 0.00 |
| 2 | C1-N2-C4-C5 -167°; N2-C4-C5-N6 173°; C4-C5-N6-O7 96°; C4-C5-C8-C9 93° | 0.74 |
| 3 | C1-N2-C4-C5 170°; N2-C4-C5-N6 -60°; C4-C5-N6-O7 115°; C4-C5-C8-C9 97° | 0.92 |
| 4 | C1-N2-C4-C5 -171°; N2-C4-C5-N6 -82°; C4-C5-N6-O7 -51°; C4-C5-C8-C9 -148° | 0.92 |
| 5 | C1-N2-C4-C5 -163°; N2-C4-C5-N6 -161°; C4-C5-N6-O7 -9°; C4-C5-C8-C9 -27° | 1.04 |

CN(C)C[C@H](N=O)[C@@H]1CO1

| conformer | shape | relative energy (kcal/mol) |
| --- | --- | --- |
| 1 | C1-N2-C4-C5 -167°; N2-C4-C5-N6 171°; C4-C5-N6-O7 103°; C4-C5-C8-C9 -103° | 0.00 |
| 2 | C1-N2-C4-C5 166°; N2-C4-C5-N6 78°; C4-C5-N6-O7 72°; C4-C5-C8-C9 -87° | 0.54 |
| 3 | C1-N2-C4-C5 -69°; N2-C4-C5-N6 -60°; C4-C5-N6-O7 111°; C4-C5-C8-C9 127° | 0.75 |
| 4 | C1-N2-C4-C5 -73°; N2-C4-C5-N6 -58°; C4-C5-N6-O7 131°; C4-C5-C8-C9 50° | 0.94 |
| 5 | C1-N2-C4-C5 -172°; N2-C4-C5-N6 -94°; C4-C5-N6-O7 131°; C4-C5-C8-C9 -98° | 0.95 |

CN(C)C[C@H](N=O)c1ccc(F)cc1

| conformer | shape | relative energy (kcal/mol) |
| --- | --- | --- |
| 1 | C1-N2-C4-C5 167°; N2-C4-C5-N6 -59°; C4-C5-N6-O7 120°; C4-C5-C8-C9 65° | 0.00 |
| 2 | C1-N2-C4-C5 -171°; N2-C4-C5-N6 170°; C4-C5-N6-O7 115°; C4-C5-C8-C9 -125° | 0.94 |
| 3 | C1-N2-C4-C5 -80°; N2-C4-C5-N6 -68°; C4-C5-N6-O7 -25°; C4-C5-C8-C9 -117° | 1.17 |
| 4 | C1-N2-C4-C5 165°; N2-C4-C5-N6 -160°; C4-C5-N6-O7 128°; C4-C5-C8-C9 52° | 1.64 |
| 5 | C1-N2-C4-C5 69°; N2-C4-C5-N6 -180°; C4-C5-N6-O7 -14°; C4-C5-C8-C9 -117° | 1.81 |

CN(C)C[C@H](N=O)c1ccccc1

| conformer | shape | relative energy (kcal/mol) |
| --- | --- | --- |
| 1 | C1-N2-C4-C5 167°; N2-C4-C5-N6 -59°; C4-C5-N6-O7 120°; C4-C5-C8-C9 65° | 0.00 |
| 2 | C1-N2-C4-C5 65°; N2-C4-C5-N6 169°; C4-C5-N6-O7 110°; C4-C5-C8-C9 -127° | 1.05 |
| 3 | C1-N2-C4-C5 -79°; N2-C4-C5-N6 -66°; C4-C5-N6-O7 -26°; C4-C5-C8-C9 -114° | 1.17 |
| 4 | C1-N2-C4-C5 57°; N2-C4-C5-N6 -175°; C4-C5-N6-O7 93°; C4-C5-C8-C9 -119° | 1.71 |
| 5 | C1-N2-C4-C5 69°; N2-C4-C5-N6 -180°; C4-C5-N6-O7 -14°; C4-C5-C8-C9 63° | 1.89 |

CN(C)CCN=O

| conformer | shape | relative energy (kcal/mol) |
| --- | --- | --- |
| 1 | C1-N2-C4-C5 -68°; N2-C4-C5-N6 -61°; C4-C5-N6-O7 125° | 0.00 |
| 2 | C1-N2-C4-C5 69°; N2-C4-C5-N6 165°; C4-C5-N6-O7 118° | 0.67 |
| 3 | C1-N2-C4-C5 171°; N2-C4-C5-N6 86°; C4-C5-N6-O7 -146° | 0.78 |
| 4 | C1-N2-C4-C5 -168°; N2-C4-C5-N6 179°; C4-C5-N6-O7 -121° | 1.00 |
| 5 | C1-N2-C4-C5 -61°; N2-C4-C5-N6 -173°; C4-C5-N6-O7 -100° | 1.36 |

COC(=O)[C@H](CCC#N)N=O

| conformer | shape | relative energy (kcal/mol) |
| --- | --- | --- |
| 1 | C1-O2-C3-O4 2°; O2-C3-C5-C6 -165°; C3-C5-C6-C7 65°; C5-C6-C7-C8 58°; C3-C5-N10-O11 126° | 0.00 |
| 2 | C1-O2-C3-O4 1°; O2-C3-C5-C6 173°; C3-C5-C6-C7 173°; C5-C6-C7-C8 -63°; C3-C5-N10-O11 -130° | 0.69 |
| 3 | C1-O2-C3-O4 -4°; O2-C3-C5-C6 -84°; C3-C5-C6-C7 -45°; C5-C6-C7-C8 79°; C3-C5-N10-O11 124° | 1.18 |
| 4 | C1-O2-C3-O4 1°; O2-C3-C5-C6 168°; C3-C5-C6-C7 -62°; C5-C6-C7-C8 -177°; C3-C5-N10-O11 -120° | 1.29 |